## Reaction enthalpies from bond strengths (computed, isolated molecules, 298.15 K, bond dissociation enthalpies in kcal/mol, ±0.5 kcal/mol)

NC(=O)CC(O)CO + O -> OO + NC(=O)CCCO
Broken: O-C in NC(=O)CC(O)CO 98.2, O-H in O 118.6
Formed: O-O in OO 50.1, C-H in NC(=O)CCCO 98.6
ΔH = 216.8 - 148.7 = 68.1 kcal/mol

O=CC(O)C(O)CF + C -> CF + CC(O)C(O)C=O
Broken: F-C in O=CC(O)C(O)CF 112.6, C-H in C 104.7
Formed: F-C in CF 110.3, C-H in CC(O)C(O)C=O 102.3
ΔH = 217.3 - 212.6 = 4.7 kcal/mol